One bond to hydrogen stretched or pressed, calculated positions (Å) and forces (kJ/mol/Å, ±0.9). Atoms in the order of the SMILES, hydrogens last

molecule,bond,relaxed length (Å),length (Å),"force on H, away from its neighbour (kJ/mol/Å)",energy above the relaxed shape (kJ/mol)
O=C(O)CC/C=C\C(F)F,C4–H12,1.093,1.201,-249.6,15.0
Nc1ccc(C(=S)CC2CC2)cc1,N1–H15,1.006,1.306,-544.8,111.7
COc1ccc(/C(=C/CCO)C2CC2)cc1,O11–H27,0.961,1.153,-489.0,58.6
C#C[C@@H](Br)CCc1ccc(OC)cc1,C6–H19,1.091,0.960,607.8,34.7
C=CC[C@@H]1CC[C@@H](C#N)C1=O,C1–H12,1.081,1.189,-271.2,16.3
C=C[C@@H](OC(=O)C[C@H]1CO1)c1ccc(N)cc1,C9–H25,1.083,0.953,634.4,36.3
C#CCB(O)O,C3–H8,1.091,1.004,355.1,14.2

## O=C(O)CC/C=C\C(F)F

O1: at (-1.020, 1.049, -1.284); force (4.7, 2.8, -2.1)
C2: at (-1.705, 0.193, -0.788); force (-14.1, 1.1, 8.2)
O3: at (-2.645, -0.477, -1.480); force (1.8, 2.1, -2.7)
C4: at (-1.654, -0.235, 0.654); force (-156.2, 114.2, 107.0)
C5: at (-0.293, 0.054, 1.280); force (-4.6, 6.2, 2.0)
C6: at (0.756, -0.882, 0.759); force (-0.8, -0.5, -1.5)
C7: at (1.788, -0.583, -0.030); force (-1.4, 2.7, 0.4)
C8: at (2.100, 0.774, -0.557); force (0.4, 0.5, -2.4)
F9: at (3.157, 1.308, 0.125); force (-0.1, -0.9, 0.1)
F10: at (2.499, 0.664, -1.855); force (-0.2, -0.6, 1.4)
H11: at (-2.630, -0.118, -2.378); force (0.0, -1.7, 3.1)
H12: at (-2.519, 0.374, 1.222); force (177.8, -126.9, -120.9)
H13: at (-1.915, -1.290, 0.720); force (-7.1, 4.4, 4.7)
H14: at (-0.028, 1.094, 1.100); force (-0.7, -1.2, 0.6)
H15: at (-0.372, -0.078, 2.359); force (0.1, 0.0, 0.7)
H16: at (0.644, -1.917, 1.062); force (-0.1, -1.5, 0.4)
H17: at (2.485, -1.353, -0.335); force (1.1, -1.2, 0.4)
H18: at (1.277, 1.479, -0.522); force (-0.7, 0.2, 0.6)

## Nc1ccc(C(=S)CC2CC2)cc1

N1: at (0.150, -3.564, 2.827); force (161.9, -391.7, -241.5)
C2: at (-0.211, -2.484, 2.040); force (3.1, -34.4, -25.6)
C3: at (0.222, -2.385, 0.716); force (-0.9, 9.7, -5.2)
C4: at (-0.097, -1.272, -0.046); force (5.4, -3.8, 1.2)
C5: at (-0.857, -0.217, 0.478); force (-3.1, 2.9, 3.3)
C6: at (-1.197, 0.962, -0.329); force (-0.2, -0.5, -0.1)
S7: at (-2.177, 2.162, 0.207); force (0.1, -0.8, -0.1)
C8: at (-0.566, 1.089, -1.695); force (-3.8, 0.0, -0.1)
C9: at (0.891, 1.486, -1.595); force (2.7, -1.1, 0.5)
C10: at (1.482, 2.338, -2.681); force (1.0, -0.2, -0.8)
C11: at (1.216, 2.924, -1.321); force (-2.0, 2.9, 0.8)
C12: at (-1.285, -0.332, 1.810); force (5.8, -0.9, -3.7)
C13: at (-0.970, -1.435, 2.577); force (-3.7, -0.7, 9.3)
H14: at (-0.437, -3.738, 3.623); force (-9.6, -30.5, -5.3)
H15: at (0.467, -4.655, 2.182); force (-153.2, 451.3, 264.9)
H16: at (0.813, -3.183, 0.286); force (-2.5, -1.8, 1.4)
H17: at (0.255, -1.238, -1.066); force (-0.5, -0.3, 0.9)
H18: at (-1.104, 1.862, -2.241); force (0.7, -0.9, 0.4)
H19: at (-0.669, 0.157, -2.255); force (0.8, 0.7, -0.1)
H20: at (1.548, 0.755, -1.143); force (-1.0, 0.2, -0.4)
H21: at (2.508, 2.160, -2.966); force (0.1, -0.3, -0.1)
H22: at (0.829, 2.633, -3.489); force (-0.3, -0.1, -0.4)
H23: at (0.379, 3.600, -1.218); force (1.3, -0.6, -0.1)
H24: at (2.062, 3.144, -0.689); force (0.0, -0.4, 0.1)
H25: at (-1.871, 0.471, 2.232); force (-1.4, 0.8, 1.1)
H26: at (-1.308, -1.494, 3.603); force (-1.0, 0.3, -0.3)

## COc1ccc(/C(=C/CCO)C2CC2)cc1

C1: at (3.520, -3.390, -2.633); force (-2.6, 0.3, -0.1)
O2: at (3.295, -1.995, -2.687); force (1.3, -1.9, -0.6)
C3: at (2.267, -1.509, -1.943); force (-2.1, -1.8, 1.3)
C4: at (2.081, -0.127, -1.989); force (-2.8, 0.2, 2.8)
C5: at (1.063, 0.461, -1.263); force (0.2, -2.3, 0.0)
C6: at (0.193, -0.302, -0.470); force (-1.1, 0.3, -0.4)
C7: at (-0.922, 0.319, 0.284); force (2.8, -2.1, -0.1)
C8: at (-1.560, 1.397, -0.205); force (0.4, 5.4, -0.2)
C9: at (-2.686, 2.141, 0.442); force (-5.3, -0.1, -2.2)
C10: at (-2.298, 3.594, 0.691); force (23.1, -14.8, -12.6)
O11: at (-1.193, 3.711, 1.573); force (354.5, -257.9, -158.5)
C12: at (-1.358, -0.353, 1.550); force (-1.3, -0.3, -0.9)
C13: at (-0.337, -0.759, 2.575); force (5.2, 1.8, 0.5)
C14: at (-1.285, 0.365, 2.873); force (-1.5, -1.6, -0.1)
C15: at (0.408, -1.677, -0.423); force (1.5, -0.1, -1.8)
C16: at (1.427, -2.288, -1.153); force (0.0, 2.5, 0.7)
H17: at (4.369, -3.582, -3.281); force (0.7, 0.0, 0.0)
H18: at (2.653, -3.945, -2.996); force (1.3, 1.2, 0.1)
H19: at (3.756, -3.712, -1.617); force (0.3, -0.1, -0.2)
H20: at (2.756, 0.467, -2.588); force (1.9, 1.3, -1.7)
H21: at (0.951, 1.537, -1.293); force (0.5, 0.6, -0.3)
H22: at (-1.239, 1.786, -1.167); force (-0.5, -0.9, 0.0)
H23: at (-3.557, 2.133, -0.221); force (-0.1, -1.4, 0.5)
H24: at (-2.975, 1.673, 1.380); force (0.2, 0.2, 0.1)
H25: at (-2.079, 4.085, -0.263); force (-2.0, 0.4, -1.6)
H26: at (-3.117, 4.131, 1.164); force (0.8, 0.7, 7.2)
H27: at (-0.347, 3.054, 1.147); force (-372.6, 269.8, 167.3)
H28: at (-2.199, -1.027, 1.437); force (0.7, 0.1, -0.1)
H29: at (-0.474, -1.697, 3.091); force (-0.1, -0.6, -0.1)
H30: at (0.692, -0.502, 2.363); force (-3.1, -0.6, 1.1)
H31: at (-0.901, 1.373, 2.869); force (0.1, 1.6, -0.3)
H32: at (-2.078, 0.185, 3.583); force (0.0, 0.1, -0.1)
H33: at (-0.233, -2.295, 0.190); force (-0.1, -0.2, 0.8)
H34: at (1.551, -3.358, -1.092); force (-0.2, -0.2, -0.3)

## C#C[C@@H](Br)CCc1ccc(OC)cc1

C1: at (-1.659, -4.210, -2.017); force (-1.7, -3.1, -0.8)
C2: at (-1.014, -3.197, -1.918); force (4.0, 6.1, 0.5)
C3: at (-0.283, -1.950, -1.796); force (-3.2, -4.4, -0.1)
Br4: at (1.468, -2.156, -2.672); force (0.1, 2.7, -0.7)
C5: at (-1.041, -0.771, -2.390); force (-9.7, 0.8, 3.0)
C6: at (-0.356, 0.577, -2.161); force (-503.4, -8.1, 283.1)
C7: at (-0.125, 0.866, -0.702); force (-8.5, 1.3, 5.6)
C8: at (1.139, 0.768, -0.137); force (-0.9, -1.5, -7.3)
C9: at (1.354, 0.990, 1.225); force (3.8, 0.6, 2.0)
C10: at (0.278, 1.317, 2.042); force (-2.6, -0.7, -0.4)
O11: at (0.368, 1.554, 3.378); force (1.8, 0.3, 0.0)
C12: at (1.657, 1.473, 3.954); force (-3.1, -0.3, 2.2)
C13: at (-1.002, 1.421, 1.491); force (2.0, 1.1, 1.8)
C14: at (-1.193, 1.198, 0.140); force (0.4, -0.6, 1.1)
H15: at (-2.216, -5.109, -2.104); force (-0.4, -0.6, 0.0)
H16: at (-0.028, -1.758, -0.757); force (0.5, 0.4, 1.8)
H17: at (-2.025, -0.767, -1.913); force (-0.2, -1.7, -1.0)
H18: at (-1.195, -0.947, -3.455); force (0.0, -0.5, 0.4)
H19: at (0.482, 0.594, -2.629); force (531.1, 8.6, -295.5)
H20: at (-0.984, 1.355, -2.599); force (-8.3, -1.2, 5.0)
H21: at (1.983, 0.506, -0.765); force (-1.2, 0.3, 1.6)
H22: at (2.353, 0.904, 1.622); force (-0.9, 0.2, 0.0)
H23: at (2.333, 2.204, 3.509); force (0.8, 0.9, 0.0)
H24: at (2.079, 0.473, 3.839); force (0.2, -1.0, 0.0)
H25: at (1.527, 1.691, 5.009); force (0.4, 0.2, -2.0)
H26: at (-1.824, 1.682, 2.140); force (-1.0, 0.3, 0.6)
H27: at (-2.191, 1.287, -0.272); force (-0.1, 0.0, -0.6)

## C=CC[C@@H]1CC[C@@H](C#N)C1=O

C1: at (-0.750, -2.620, 1.700); force (136.0, -210.2, 17.5)
C2: at (-0.153, -1.429, 1.732); force (8.7, -10.7, 1.0)
C3: at (-0.878, -0.122, 1.640); force (-1.2, 3.0, 2.4)
C4: at (-0.551, 0.652, 0.363); force (1.1, -1.3, -0.8)
C5: at (-0.895, -0.015, -0.967); force (1.9, 0.5, -2.3)
C6: at (-0.011, 0.711, -1.987); force (-0.8, -1.6, 3.7)
C7: at (1.328, 0.845, -1.250); force (-0.1, 1.5, 1.3)
C8: at (2.189, 1.921, -1.715); force (1.7, 2.7, -1.4)
N9: at (2.840, 2.794, -2.103); force (-1.9, -2.9, 1.3)
C10: at (0.927, 0.988, 0.235); force (3.1, 0.7, 1.6)
O11: at (1.675, 1.284, 1.126); force (-2.4, -0.7, -2.4)
H12: at (-0.126, -3.629, 1.783); force (-143.0, 229.7, -18.9)
H13: at (-1.825, -2.706, 1.611); force (1.8, -8.9, 0.7)
H14: at (0.926, -1.378, 1.833); force (-0.7, 0.9, -0.4)
H15: at (-0.605, 0.506, 2.491); force (-0.2, -2.6, -1.4)
H16: at (-1.954, -0.292, 1.686); force (-1.9, -0.5, -0.2)
H17: at (-1.054, 1.625, 0.403); force (-0.9, 0.3, 0.5)
H18: at (-0.631, -1.074, -0.927); force (0.0, 0.3, 0.3)
H19: at (-1.952, 0.056, -1.210); force (-1.5, 0.4, -0.2)
H20: at (-0.409, 1.704, -2.193); force (-0.4, 1.3, -0.9)
H21: at (0.088, 0.183, -2.930); force (0.0, -0.6, -1.3)
H22: at (1.882, -0.096, -1.314); force (0.7, -1.6, -0.1)

## C=C[C@@H](OC(=O)C[C@H]1CO1)c1ccc(N)cc1

C1: at (-0.735, 3.093, 1.565); force (-1.2, 4.0, 0.7)
C2: at (0.200, 2.697, 0.706); force (3.1, -0.9, -2.9)
C3: at (0.553, 1.277, 0.389); force (1.1, 0.0, 0.1)
O4: at (-0.288, 0.421, 1.197); force (0.0, -0.2, 0.7)
C5: at (0.217, -0.785, 1.497); force (-1.5, -1.0, -0.1)
O6: at (1.325, -1.155, 1.200); force (1.4, 0.5, -0.3)
C7: at (-0.795, -1.615, 2.242); force (1.3, 3.1, 2.1)
C8: at (-0.177, -2.836, 2.853); force (0.6, -10.7, -2.8)
C9: at (0.247, -2.843, 4.248); force (89.9, -506.1, -329.1)
O10: at (-0.972, -3.480, 3.849); force (-9.3, -4.0, -7.6)
C11: at (0.378, 0.943, -1.069); force (-0.3, 0.3, 0.4)
C12: at (-0.768, 1.337, -1.759); force (-0.5, 0.0, -1.9)
C13: at (-0.947, 1.002, -3.092); force (0.4, -0.7, -0.4)
C14: at (0.027, 0.266, -3.774); force (-1.9, 1.2, -1.3)
N15: at (-0.177, -0.119, -5.099); force (2.2, -1.2, 2.9)
C16: at (1.175, -0.129, -3.086); force (0.1, -0.4, -0.6)
C17: at (1.343, 0.204, -1.749); force (0.9, -0.2, 1.3)
H18: at (-1.328, 2.382, 2.119); force (-1.1, -1.5, 0.9)
H19: at (-0.919, 4.145, 1.728); force (0.2, -1.2, 0.1)
H20: at (0.780, 3.428, 0.155); force (-0.7, -0.5, 0.7)
H21: at (1.589, 1.084, 0.670); force (-0.3, 0.3, 0.3)
H22: at (-1.273, -1.006, 3.008); force (-0.4, -0.2, -0.5)
H23: at (-1.575, -1.898, 1.533); force (-1.2, -0.2, -0.8)
H24: at (0.319, -3.513, 2.169); force (-1.5, 0.8, 0.1)
H25: at (0.132, -2.055, 4.771); force (-81.0, 525.0, 346.8)
H26: at (1.031, -3.516, 4.567); force (1.7, -7.3, -7.9)
H27: at (-1.526, 1.916, -1.248); force (-0.2, 0.1, 0.5)
H28: at (-1.844, 1.312, -3.612); force (0.1, -0.2, -0.3)
H29: at (0.667, -0.304, -5.615); force (-0.6, 0.1, 0.3)
H30: at (-0.803, 0.476, -5.615); force (-1.0, 1.3, -1.2)
H31: at (1.932, -0.707, -3.599); force (0.6, -0.6, -0.5)
H32: at (2.227, -0.126, -1.221); force (-0.7, 0.3, -0.3)

## C#CCB(O)O

C1: at (0.733, -1.101, -2.068); force (7.7, -3.7, -8.3)
C2: at (-0.056, -0.703, -1.248); force (-0.1, -2.0, 7.3)
C3: at (-0.906, -0.178, -0.187); force (216.5, -219.0, 127.4)
B4: at (-0.068, 0.533, 0.957); force (7.5, -7.9, 2.5)
O5: at (-0.749, 1.065, 2.005); force (-1.6, 1.3, -0.1)
O6: at (1.287, 0.622, 0.924); force (0.5, 1.2, -0.7)
H7: at (1.390, -1.470, -2.818); force (-2.1, 1.0, 1.4)
H8: at (-1.567, 0.477, -0.563); force (-233.7, 231.7, -133.3)
H9: at (-1.498, -0.982, 0.255); force (6.2, -3.3, 2.5)
H10: at (-0.160, 1.471, 2.644); force (-0.2, 0.3, -0.1)
H11: at (1.650, 0.210, 0.134); force (-0.8, 0.3, 1.3)